Conformers, computed (gas phase, atoms numbered as in the SMILES, hydrogens last, ±0.4 kJ/mol)

**C[C@H]1CN[C@H]2CC[C@H](N(C#N)C3CCCC3)S[C@@H]12**

conformer	shape	energy above the lowest (kJ/mol)
1	C7-C8-N9-C10 -66°; C8-N9-C12-C13 170°; N4 on C5 axial; N9 on C8 axial; C2 on C18 equatorial	0.00
2	C7-C8-N9-C10 -60°; C8-N9-C12-C13 171°	0.97
3	C7-C8-N9-C10 -59°; C8-N9-C12-C13 -61°	2.64
4	C7-C8-N9-C10 -59°; C8-N9-C12-C13 -62°	3.00
5	C7-C8-N9-C10 -52°; C8-N9-C12-C13 131°	9.94

**C[C@H]1CN[C@H]2CC[C@@H](N(C#N)C3CCCC3)S[C@@H]12**

conformer	shape	energy above the lowest (kJ/mol)
1	C7-C8-N9-C10 47°; C8-N9-C12-C13 174°	0.00
2	C7-C8-N9-C10 51°; C8-N9-C12-C13 -85°	3.73
3	C7-C8-N9-C10 -152°; C8-N9-C12-C13 -149°	6.46
4	C7-C8-N9-C10 -32°; C8-N9-C12-C13 -169°	8.19
5	C7-C8-N9-C10 43°; C8-N9-C12-C13 63°	9.60